Relaxed molecules, computed positions (Å). Atoms in the order of the SMILES, hydrogens last

atom x y z
C1 1.293 -1.088 -2.232
O2 1.357 -1.819 -1.019
C3 0.262 -1.587 -0.194
C4 0.306 -0.241 0.498
O5 1.140 0.609 0.363
O6 -0.757 -0.126 1.329
C7 -0.895 1.149 1.921
C8 -1.392 2.176 0.935
O9 -1.642 1.935 -0.216
H10 2.161 -1.377 -2.816
H11 0.384 -1.343 -2.783
H12 1.318 -0.014 -2.048
H13 0.249 -2.359 0.574
H14 -0.688 -1.643 -0.739
H15 0.049 1.496 2.345
H16 -1.625 1.043 2.723
H17 -1.523 3.189 1.357

Bonds of each atom but hydrogen, with their lengths:
C1: O2 1.418, H10 1.085, H11 1.093, H12 1.090
O2: C1 1.418, C3 1.390
C3: O2 1.390, C4 1.514, H13 1.089, H14 1.097
C4: C3 1.514, O5 1.198, O6 1.354
O5: C4 1.198
O6: C4 1.354, C7 1.412
C7: O6 1.412, C8 1.508, H15 1.091, H16 1.090
C8: C7 1.508, O9 1.202, H17 1.105
O9: C8 1.202

Double bonds: C4=O5, C8=O9

SMILES: COCC(=O)OCC=O

atom x y z
C1 -0.851 -2.443 -1.982
C2 -0.487 -2.626 -0.541
O3 -0.459 -3.710 0.000
C4 -0.141 -1.392 0.278
O5 0.039 -1.757 1.623
C6 -1.250 -0.346 0.196
O7 -2.475 -0.922 0.601
C8 -0.925 0.894 1.034
C9 0.308 1.600 0.553
C10 0.264 2.477 -0.528
C11 1.439 3.073 -0.968
N12 2.635 2.859 -0.412
C13 2.670 2.019 0.626
C14 1.551 1.373 1.137
H15 -0.743 -3.386 -2.510
H16 -0.240 -1.673 -2.450
H17 -1.893 -2.123 -2.031
H18 0.783 -0.971 -0.137
H19 0.033 -2.727 1.623
H20 -1.382 -0.046 -0.845
H21 -2.318 -1.323 1.463
H22 -0.802 0.583 2.071
H23 -1.789 1.556 0.978
H24 -0.673 2.703 -1.019
H25 1.422 3.759 -1.805
H26 3.644 1.856 1.070
H27 1.646 0.695 1.976

Bonds of each atom but hydrogen, with their lengths:
C1: C2 1.497, H15 1.086, H16 1.089, H17 1.091
C2: C1 1.497, O3 1.212, C4 1.521
O3: C2 1.212
C4: C2 1.521, O5 1.405, C6 1.527, H18 1.097
O5: C4 1.405, H19 0.970
C6: C4 1.527, O7 1.413, C8 1.531, H20 1.091
O7: C6 1.413, H21 0.964
C8: C6 1.531, C9 1.500, H22 1.090, H23 1.090
C9: C8 1.500, C10 1.393, C14 1.392
C10: C9 1.393, C11 1.389, H24 1.082
C11: C10 1.389, N12 1.336, H25 1.082
N12: C11 1.336, C13 1.336
C13: N12 1.336, C14 1.389, H26 1.083
C14: C9 1.392, C13 1.389, H27 1.083

Double bond: C2=O3
Aromatic bonds: C9:C10, C9:C14, C10:C11, C11:N12, N12:C13, C13:C14

C4 [C@H]: H18, O5, C6 anticlockwise seen from C2
C6 [C@@H]: H20, O7, C8 clockwise seen from C4

SMILES: CC(=O)[C@H](O)[C@@H](O)Cc1ccncc1

atom x y z
C1 1.740 1.160 -0.371
C2 0.598 1.124 0.641
C3 -0.292 0.108 -0.031
C4 -1.406 -0.596 0.628
C5 -1.772 -1.949 0.229
O6 -1.027 -1.726 1.433
N7 -0.014 -0.062 -1.271
N8 1.031 0.802 -1.611
H9 2.494 0.411 -0.112
H10 2.214 2.133 -0.467
H11 0.084 2.087 0.705
H12 0.906 0.826 1.640
H13 -2.158 0.029 1.097
H14 -2.787 -2.291 0.380
H15 -1.215 -2.412 -0.574
H16 1.602 0.359 -2.315

Bonds of each atom but hydrogen, with their lengths:
C1: C2 1.526, N8 1.473, H9 1.094, H10 1.087
C2: C1 1.526, C3 1.509, H11 1.093, H12 1.087
C3: C2 1.509, C4 1.473, N7 1.282
C4: C3 1.473, C5 1.457, O6 1.438, H13 1.084
C5: C4 1.457, O6 1.433, H14 1.082, H15 1.081
O6: C4 1.438, C5 1.433
N7: C3 1.282, N8 1.398
N8: C1 1.473, N7 1.398, H16 1.009

Double bond: C3=N7

SMILES: C1CC([C@H]2CO2)=NN1

atom x y z
C1 -0.786 -2.990 -0.077
C2 -1.547 -2.084 0.157
C3 -2.461 -0.973 0.437
C4 -1.909 0.005 1.450
C5 -0.918 0.862 1.193
C6 -0.198 0.969 -0.084
C7 0.459 2.274 -0.473
C8 1.306 1.111 -0.067
C9 2.090 0.335 -1.094
N10 2.271 -1.080 -0.785
H11 -0.126 -3.795 -0.285
H12 -3.406 -1.380 0.794
H13 -2.679 -0.461 -0.502
H14 -2.345 -0.017 2.439
H15 -0.583 1.521 1.988
H16 -0.583 0.373 -0.901
H17 0.358 3.101 0.214
H18 0.442 2.543 -1.519
H19 1.755 1.162 0.918
H20 1.577 0.412 -2.055
H21 3.077 0.782 -1.232
H22 1.371 -1.489 -0.562
H23 2.840 -1.178 0.047

Bonds of each atom but hydrogen, with their lengths:
C1: C2 1.206, H11 1.062
C2: C1 1.206, C3 1.466
C3: C2 1.466, C4 1.512, H12 1.089, H13 1.092
C4: C3 1.512, C5 1.335, H14 1.081
C5: C4 1.335, C6 1.470, H15 1.086
C6: C5 1.470, C7 1.512, C8 1.511, H16 1.082
C7: C6 1.512, C8 1.495, H17 1.080, H18 1.080
C8: C6 1.511, C7 1.495, C9 1.507, H19 1.084
C9: C8 1.507, N10 1.460, H20 1.092, H21 1.092
N10: C9 1.460, H22 1.013, H23 1.013

Double bond: C4=C5
Triple bond: C1#C2

C4=C5 Z: C3 and C6 on the same side

SMILES: C#CC/C=C\[C@H]1C[C@@H]1CN

atom x y z
C1 -0.289 0.584 -4.099
C2 0.206 -0.022 -2.821
O3 0.754 -1.090 -2.721
O4 -0.039 0.795 -1.780
C5 0.384 0.322 -0.486
C6 0.566 1.538 0.398
C7 0.955 1.104 1.808
C8 -0.076 0.143 2.394
C9 -0.253 -1.058 1.482
O10 -1.305 -1.912 1.913
O11 -0.899 -2.459 3.197
C12 -0.653 -0.634 0.079
H13 -0.067 -0.082 -4.925
H14 -1.363 0.751 -4.031
H15 0.184 1.551 -4.257
H16 1.334 -0.200 -0.615
H17 1.325 2.191 -0.034
H18 -0.373 2.095 0.423
H19 1.057 1.977 2.451
H20 1.934 0.617 1.781
H21 -1.044 0.643 2.488
H22 0.222 -0.190 3.386
H23 0.676 -1.638 1.445
H24 -0.866 -3.394 2.967
H25 -1.618 -0.124 0.122
H26 -0.748 -1.507 -0.565

Bonds of each atom but hydrogen, with their lengths:
C1: C2 1.499, H13 1.084, H14 1.089, H15 1.088
C2: C1 1.499, O3 1.205, O4 1.346
O3: C2 1.205
O4: C2 1.346, C5 1.441
C5: O4 1.441, C6 1.514, C12 1.519, H16 1.092
C6: C5 1.514, C7 1.526, H17 1.090, H18 1.092
C7: C6 1.526, C8 1.526, H19 1.089, H20 1.094
C8: C7 1.526, C9 1.518, H21 1.094, H22 1.088
C9: C8 1.518, O10 1.422, C12 1.519, H23 1.096
O10: C9 1.422, O11 1.454
O11: O10 1.454, H24 0.963
C12: C5 1.519, C9 1.519, H25 1.092, H26 1.089

Double bond: C2=O3

C9 [C@@H]: H23, O10, C12 clockwise seen from C8

SMILES: CC(=O)O[C@H]1CCC[C@@H](OO)C1

atom x y z
C1 -1.520 1.412 2.035
C2 -0.302 0.830 1.330
C3 -0.285 1.075 -0.177
C4 -1.488 0.425 -0.862
N5 -1.384 0.504 -2.318
C6 1.049 0.626 -0.796
C7 1.250 -0.860 -0.711
O8 0.677 -1.673 -1.399
O9 2.131 -1.204 0.242
C10 2.334 -2.615 0.382
H11 -1.440 1.287 3.114
H12 -2.441 0.927 1.715
H13 -1.614 2.479 1.828
H14 -0.249 -0.247 1.520
H15 0.606 1.257 1.764
H16 -0.347 2.152 -0.358
H17 -2.386 0.960 -0.558
H18 -1.588 -0.606 -0.500
H19 -0.807 -0.261 -2.646
H20 -2.295 0.376 -2.736
H21 1.057 0.898 -1.850
H22 1.872 1.129 -0.291
H23 2.681 -3.042 -0.554
H24 1.405 -3.102 0.671
H25 3.083 -2.725 1.158

Bonds of each atom but hydrogen, with their lengths:
C1: C2 1.523, H11 1.089, H12 1.089, H13 1.091
C2: C1 1.523, C3 1.527, H14 1.095, H15 1.093
C3: C2 1.527, C4 1.529, C6 1.538, H16 1.094
C4: C3 1.529, N5 1.462, H17 1.089, H18 1.097
N5: C4 1.462, H19 1.013, H20 1.010
C6: C3 1.538, C7 1.502, H21 1.089, H22 1.089
C7: C6 1.502, O8 1.209, O9 1.343
O8: C7 1.209
O9: C7 1.343, C10 1.432
C10: O9 1.432, H23 1.086, H24 1.088, H25 1.084

Double bond: C7=O8

C3 [C@H]: H16, C4, C6 anticlockwise seen from C2

SMILES: CC[C@H](CN)CC(=O)OC

atom x y z
C1 2.999 -2.605 -1.303
C2 2.317 -1.356 -0.818
O3 1.791 -1.292 0.273
C4 2.305 -0.177 -1.768
C5 1.429 0.948 -1.258
C6 -0.006 0.498 -1.157
O7 -0.482 -0.405 -1.800
O8 -0.693 1.245 -0.282
C9 -2.080 0.877 -0.082
C10 -2.785 2.122 0.403
C11 -2.169 -0.308 0.879
C12 -1.763 0.043 2.299
C13 -0.301 -0.004 2.641
O14 -2.605 0.362 3.112
H15 3.966 -2.371 -1.748
H16 2.383 -3.055 -2.083
H17 3.118 -3.308 -0.485
H18 1.964 -0.527 -2.743
H19 3.335 0.160 -1.898
H20 1.755 1.297 -0.282
H21 1.460 1.799 -1.941
H22 -2.475 0.558 -1.045
H23 -3.830 1.897 0.606
H24 -2.338 2.494 1.323
H25 -2.731 2.902 -0.354
H26 -1.550 -1.115 0.486
H27 -3.207 -0.637 0.909
H28 0.118 -0.979 2.393
H29 0.234 0.720 2.026
H30 -0.162 0.220 3.694

Bonds of each atom but hydrogen, with their lengths:
C1: C2 1.503, H15 1.090, H16 1.091, H17 1.085
C2: C1 1.503, O3 1.213, C4 1.514
O3: C2 1.213
C4: C2 1.514, C5 1.514, H18 1.091, H19 1.091
C5: C4 1.514, C6 1.507, H20 1.087, H21 1.092
C6: C5 1.507, O7 1.206, O8 1.340
O7: C6 1.206
O8: C6 1.340, C9 1.449
C9: O8 1.449, C10 1.511, C11 1.528, H22 1.089
C10: C9 1.511, H23 1.088, H24 1.088, H25 1.088
C11: C9 1.528, C12 1.518, H26 1.090, H27 1.089
C12: C11 1.518, C13 1.502, O14 1.213
C13: C12 1.502, H28 1.090, H29 1.090, H30 1.085
O14: C12 1.213

Double bonds: C2=O3, C6=O7, C12=O14

C9 [C@H]: H22, C10, C11 anticlockwise seen from O8

SMILES: CC(=O)CCC(=O)O[C@H](C)CC(C)=O

atom x y z
C1 2.959 -2.074 -2.754
S2 3.301 -0.532 -1.906
O3 4.499 -0.798 -1.046
C4 1.967 -0.616 -0.626
O5 2.369 -1.549 0.324
C6 0.608 -0.998 -1.179
O7 0.331 -0.278 -2.364
C8 -0.480 -0.789 -0.146
O9 -0.570 0.614 0.044
C10 -1.497 1.078 0.933
C11 -2.353 0.260 1.661
C12 -3.259 0.844 2.548
C13 -3.313 2.219 2.707
C14 -2.449 3.027 1.970
C15 -1.544 2.463 1.086
H16 2.868 -2.870 -2.018
H17 3.817 -2.256 -3.397
H18 2.058 -1.961 -3.351
H19 1.949 0.401 -0.221
H20 3.344 -1.483 0.347
H21 0.630 -2.056 -1.438
H22 0.022 0.595 -2.099
H23 -0.215 -1.295 0.784
H24 -1.428 -1.179 -0.525
H25 -2.326 -0.813 1.556
H26 -3.924 0.207 3.113
H27 -4.018 2.662 3.397
H28 -2.478 4.101 2.086
H29 -0.864 3.074 0.510

Bonds of each atom but hydrogen, with their lengths:
C1: S2 1.793, H16 1.088, H17 1.088, H18 1.087
S2: C1 1.793, O3 1.499, C4 1.851
O3: S2 1.499
C4: S2 1.851, O5 1.391, C6 1.516, H19 1.095
O5: C4 1.391, H20 0.978
C6: C4 1.516, O7 1.414, C8 1.515, H21 1.089
O7: C6 1.414, H22 0.963
C8: C6 1.515, O9 1.419, H23 1.091, H24 1.093
O9: C8 1.419, C10 1.366
C10: O9 1.366, C11 1.390, C15 1.394
C11: C10 1.390, C12 1.396, H25 1.078
C12: C11 1.396, C13 1.385, H26 1.080
C13: C12 1.385, C14 1.394, H27 1.081
C14: C13 1.394, C15 1.385, H28 1.081
C15: C10 1.394, C14 1.385, H29 1.081

Double bond: S2=O3
Aromatic bonds: C10:C11, C10:C15, C11:C12, C12:C13, C13:C14, C14:C15

C4 [C@H]: H19, O5, C6 anticlockwise seen from S2
C6 [C@H]: H21, O7, C8 anticlockwise seen from C4

SMILES: C[S@](=O)[C@H](O)[C@H](O)COc1ccccc1